# Calculated bond strengths of O=C(CC1CC1)OO[N+](=O)[O-] (gas phase, 298.15 K, some bonds left out, ±0.5 kcal/mol)

bond,radicals formed,bond dissociation enthalpy (kcal/mol)
C-C,[CH2]C(=O)OO[N+](=O)[O-] + [CH]1CC1,95.5
O-O,[O]C(=O)CC1CC1 + [O][N+](=O)[O-],30.5
C-H,O=C([CH]C1CC1)OO[N+](=O)[O-] + [H] (hydrogen atom),90.0
C-H,O=C(C[C]1CC1)OO[N+](=O)[O-] + [H] (hydrogen atom),107.1
C-H,O=C(CC1[CH]C1)OO[N+](=O)[O-] + [H] (hydrogen atom),109.1
N-O,[O]OC(=O)CC1CC1 + O=[N+][O-],28.6